# Bonds broken and formed, computed (gas phase, 298.15 K, bond dissociation enthalpies in kJ/mol, from a machine-learned potential, ±1.9 kJ/mol)

O=Cc1cnco1 + Br (hydrogen bromide) → O=CBr + c1cocn1
Broken: C-C in O=Cc1cnco1 443.5, Br-H in Br (hydrogen bromide) 364.7
Formed: C-Br in O=CBr 283.1, C-H in c1cocn1 508.3
ΔH = 808.2 - 791.4 = 16.8 kJ/mol